A distorted molecule, computed positions (Å) and forces (eV/Å, ±0.009). Atoms in the order of the SMILES, hydrogens last

O=P(O)(O)CCF

Energy above the relaxed shape: 2.76 eV

atom x y z Fx Fy Fz
O1 1.72 -1.03 1.38 -7.31 0.59 -3.11
P2 -0.03 -0.88 0.66 6.27 -0.59 2.78
O3 -1.15 -0.24 1.58 0.26 -0.14 -0.01
O4 -0.73 -2.26 0.30 0.31 0.15 0.12
C5 -0.08 0.07 -0.87 0.37 0.08 -0.06
C6 0.54 1.43 -0.68 0.09 0.09 0.07
F7 -0.15 2.12 0.32 -0.04 -0.04 -0.01
H8 -0.98 0.70 1.72 0.05 0.12 0.05
H9 -0.17 -2.99 0.56 0.08 -0.11 0.05
H10 0.50 -0.49 -1.61 0.01 0.00 0.03
H11 -1.11 0.15 -1.23 -0.07 -0.07 0.11
H12 0.47 2.03 -1.58 -0.02 -0.03 -0.03
H13 1.58 1.35 -0.36 -0.02 -0.04 0.01